Electron affinities of radicals (computed, isolated molecules, 298.15 K, machine-learned potential, ±0.5 kcal/mol)

| radical | anion | electron affinity (kcal/mol) |
| --- | --- | --- |
| C#CC(C)(C)[CH]C(=O)O | C#CC(C)(C)[CH-]C(=O)O | 46.2 |
| C#CC(C)(C)CC([O])=O | C#CC(C)(C)CC(=O)[O-] | 82.7 |
| [C]#CC(C)(C)CC(=O)O | [C-]#CC(C)(C)CC(=O)O | 86.6 |